Tautomeric equilibria (calculated, gas phase, 298.15 K, ±2 kJ/mol):

tautomer A: tautomer B, ΔH (A to B) (kJ/mol), ΔG (A to B) (kJ/mol), B at equilibrium (%)
NCC(Cc1ccco1)N=O: NCC(Cc1ccco1)=NO, -69, -66, >99